Conformers, calculated (gas phase, atoms numbered as in the SMILES, hydrogens last, from a machine-learned potential, ±0.004 eV):

CN(c1cc[nH]c1)[C@H]1C[C@@]23CCCCN[C@H]2OCNC[C@@H]3CCN1

conformer	shape	energy above the lowest (eV)
1	C1-N2-C3-C4 177°; C1-N2-C8-C9 -58°	0.000
2	C1-N2-C3-C4 -175°; C1-N2-C8-C9 -67°	0.029
3	C1-N2-C3-C4 -179°; C1-N2-C8-C9 -57°	0.037
4	C1-N2-C3-C4 -27°; C1-N2-C8-C9 -59°	0.050
5	C1-N2-C3-C4 32°; C1-N2-C8-C9 -58°	0.084

O=NOC/C=C\CCl

conformer	shape	energy above the lowest (eV)
1	O1-N2-O3-C4 -177°; N2-O3-C4-C5 85°; O3-C4-C5-C6 -116°; C5-C6-C7-Cl8 -104°	0.000
2	O1-N2-O3-C4 -180°; N2-O3-C4-C5 110°; O3-C4-C5-C6 118°; C5-C6-C7-Cl8 106°	0.009
3	O1-N2-O3-C4 -179°; N2-O3-C4-C5 111°; O3-C4-C5-C6 131°; C5-C6-C7-Cl8 -122°	0.022

CC(=O)Oc1cc(C2CC2)[nH]n1

conformer	shape	energy above the lowest (eV)
1	C1-C2-O4-C5 180°; C2-O4-C5-C6 0°; C6-C7-C8-C9 -35°	0.000
2	C1-C2-O4-C5 -178°; C2-O4-C5-C6 -13°; C6-C7-C8-C9 32°	0.002
3	C1-C2-O4-C5 179°; C2-O4-C5-C6 -22°; C6-C7-C8-C9 -45°	0.006
4	C1-C2-O4-C5 5°; C2-O4-C5-C6 -114°; C6-C7-C8-C9 -111°	0.136

CC(=O)[C@H](O)[C@H](O)Cc1ccncc1

conformer	shape	energy above the lowest (eV)
1	C1-C2-C4-O5 -173°; C2-C4-O5-H19 -4°; C2-C4-C6-O7 179°; C4-C6-O7-H21 -48°; C4-C6-C8-C9 -82°; hydrogen bond O5-H···O3 1.96 Å; hydrogen bond O7-H···O5 2.20 Å	0.000
2	C1-C2-C4-O5 -174°; C2-C4-O5-H19 -2°; C2-C4-C6-O7 -65°; C4-C6-O7-H21 -173°; C4-C6-C8-C9 180°; hydrogen bond O5-H···O3 1.92 Å	0.022
3	C1-C2-C4-O5 -160°; C2-C4-O5-H19 -14°; C2-C4-C6-O7 -62°; C4-C6-O7-H21 -174°; C4-C6-C8-C9 -178°; hydrogen bond O5-H···O3 1.96 Å	0.024

C#Cc1c(NO)ccc(C(C)(C)C)c1[Si](C)(C)C

conformer	shape	energy above the lowest (eV)
1	C3-C4-N5-O6 -154°; C4-N5-O6-H21 -123°; C8-C9-C10-C11 -3°; C9-C14-Si15-C16 -107°	0.000
2	C3-C4-N5-O6 -154°; C4-N5-O6-H21 -122°; C8-C9-C10-C11 -114°; C9-C14-Si15-C16 -11°	0.004
3	C3-C4-N5-O6 65°; C4-N5-O6-H21 -102°; C8-C9-C10-C11 112°; C9-C14-Si15-C16 10°	0.099

O=C(COC(F)(F)F)C[C@H](O)OC(F)(F)F

conformer	shape	energy above the lowest (eV)
1	O1-C2-C3-O4 -155°; C2-C3-O4-C5 -168°; C3-O4-C5-F6 -58°; O1-C2-C9-C10 -34°; C2-C9-C10-O11 59°; hydrogen bond O11-H···O1 1.96 Å	0.000
2	O1-C2-C3-O4 -6°; C2-C3-O4-C5 179°; C3-O4-C5-F6 -60°; O1-C2-C9-C10 -50°; C2-C9-C10-O11 62°; hydrogen bond O11-H···O1 1.98 Å	0.037
3	O1-C2-C3-O4 -4°; C2-C3-O4-C5 177°; C3-O4-C5-F6 -61°; O1-C2-C9-C10 -55°; C2-C9-C10-O11 63°; hydrogen bond O11-H···O1 1.99 Å	0.038
4	O1-C2-C3-O4 -156°; C2-C3-O4-C5 -170°; C3-O4-C5-F6 -178°; O1-C2-C9-C10 -29°; C2-C9-C10-O11 60°; hydrogen bond O11-H···O1 1.98 Å	0.055
5	O1-C2-C3-O4 0°; C2-C3-O4-C5 -96°; C3-O4-C5-F6 52°; O1-C2-C9-C10 -69°; C2-C9-C10-O11 -63°	0.068